Proton affinities (computed, gas phase, 298.15 K, ±2 kJ/mol)

Fc1nc2ccc(Cc3ccccc3)cc2[nH]1:

ion formed: atom | proton affinity (kJ/mol)
Fc1[nH]c2cc(Cc3ccccc3)ccc2[nH+]1: N | 926.7

Fc1nc2ccc(S)cc2[nH]1:

Fc1[nH]c2cc(S)ccc2[nH+]1: N | 908.1
Fc1nc2ccc([SH2+])cc2[nH]1: S | 795.9

N#Cc1ccc2nc(-c3ccccc3)[nH]c2c1:

N#Cc1ccc2[nH+]c(-c3ccccc3)[nH]c2c1: N | 939.0

N#Cc1ccc2nc(Br)[nH]c2c1:

N#Cc1ccc2[nH+]c(Br)[nH]c2c1: N | 894.7
[NH+]#Cc1ccc2nc(Br)[nH]c2c1: N | 824.2

N#Cc1ccc2nc(C(=O)O)[nH]c2c1:

N#Cc1ccc2[nH+]c(C(=O)O)[nH]c2c1: N | 888.8
[NH+]#Cc1ccc2nc(C(=O)O)[nH]c2c1: N | 811.0
N#Cc1ccc2nc(C(O)=[OH+])[nH]c2c1: O | 800.1
N#Cc1ccc2nc(C(=O)[OH2+])[nH]c2c1: O | 720.7

N#Cc1ccc2nc(C(N)=O)[nH]c2c1:

N#Cc1ccc2[nH+]c(C(N)=O)[nH]c2c1: N | 875.6
N#Cc1ccc2nc(C(N)=[OH+])[nH]c2c1: O | 833.6
[NH+]#Cc1ccc2nc(C(N)=O)[nH]c2c1: N | 824.3

N#Cc1ccc2nc(C=O)[nH]c2c1:

N#Cc1ccc2[nH+]c(C=O)[nH]c2c1: N | 874.7
[NH+]#Cc1ccc2nc(C=O)[nH]c2c1: N | 814.0
N#Cc1ccc2nc(C=[OH+])[nH]c2c1: O | 799.2

N#Cc1ccc2nc(CO)[nH]c2c1:

N#Cc1ccc2[nH+]c(CO)[nH]c2c1: N | 926.1
[NH+]#Cc1ccc2nc(CO)[nH]c2c1: N | 845.3